## Acidities of N=C(CCN)OCc1ccc(C(F)(F)F)cc1, calculated (gas phase, 298.15 K, from a machine-learned potential, ±3 kJ/mol)

ion formed: atom; deprotonation enthalpy (kJ/mol)
N=C(CC[NH-])OCc1ccc(C(F)(F)F)cc1: N; 1583.0